Bonds broken and formed, computed (isolated molecules, 298.15 K, bond dissociation enthalpies in kJ/mol, ±2 kJ/mol)

C=C(C)C(C)=O + hydrogen chloride (Cl) → C=C(C)Cl + acetaldehyde (CC=O); broken C-C in C=C(C)C(C)=O 391.3, Cl-H in hydrogen chloride (Cl) 431.1; formed C-Cl in C=C(C)Cl 393.3, C-H in acetaldehyde (CC=O) 372.9; ΔH 822.4 - 766.2 = 56.2 kJ/mol

COC(=O)C1CCN(N)CC1 + water (O) → hydroxylamine (NO) + COC(=O)C1CCNCC1; broken N-N in COC(=O)C1CCN(N)CC1 269.1, O-H in water (O) 496.4; formed N-O in hydroxylamine (NO) 265.9, N-H in COC(=O)C1CCNCC1 400.1; ΔH 765.5 - 666.0 = 99.5 kJ/mol

CCC(C)c1cccs1 + chlorine (ClCl) → CC(CCCl)c1cccs1 + hydrogen chloride (Cl); broken C-H in CCC(C)c1cccs1 424.7, Cl-Cl in chlorine (ClCl) 242.0; formed C-Cl in CC(CCCl)c1cccs1 359.4, H-Cl in hydrogen chloride (Cl) 431.1; ΔH 666.7 - 790.5 = -123.8 kJ/mol

CSC[Si](C)(C)c1cncnc1P(C)C + chlorine (ClCl) → CSC[Si](C)(C)c1c(Cl)ncnc1P(C)C + hydrogen chloride (Cl); broken C-H in CSC[Si](C)(C)c1cncnc1P(C)C 440.3, Cl-Cl in chlorine (ClCl) 242.0; formed C-Cl in CSC[Si](C)(C)c1c(Cl)ncnc1P(C)C 366.1, H-Cl in hydrogen chloride (Cl) 431.1; ΔH 682.3 - 797.2 = -114.9 kJ/mol

CC(C)(C)C1NC1Cl + chlorine (ClCl) → ClC1NC1Cl + CC(C)(C)Cl; broken C-C in CC(C)(C)C1NC1Cl 398.4, Cl-Cl in chlorine (ClCl) 242.0; formed C-Cl in ClC1NC1Cl 372.7, C-Cl in CC(C)(C)Cl 357.3; ΔH 640.4 - 730.0 = -89.6 kJ/mol

CSCN(C)C(=O)CS(C)(=O)=O + chloromethane (CCl) → CN(C)C(=O)CS(C)(=O)=O + CSCCl; broken N-C in CSCN(C)C(=O)CS(C)(=O)=O 356.6, C-Cl in chloromethane (CCl) 349.7; formed N-C in CN(C)C(=O)CS(C)(=O)=O 375.3, C-Cl in CSCCl 318.0; ΔH 706.3 - 693.3 = 13.0 kJ/mol